# Conformers (computed, isolated molecules, atoms numbered as in the SMILES, hydrogens last, from a machine-learned potential, ±0.004 eV)

## O=C(C/C=C\c1ccncc1)[C@H]1CCC[C@@H](CO)CC1

conformer: shape | ΔE (eV)
1: O1-C2-C3-C4 -83°; C2-C3-C4-C5 -84°; C4-C5-C6-C7 133°; O1-C2-C12-C13 -91°; C15-C16-C17-O18 -60°; hydrogen bond O18-H···N9 2.18 Å | 0.000
2: O1-C2-C3-C4 -103°; C2-C3-C4-C5 -96°; C4-C5-C6-C7 -53°; O1-C2-C12-C13 -52°; C15-C16-C17-O18 -171° | 0.062
3: O1-C2-C3-C4 -114°; C2-C3-C4-C5 -112°; C4-C5-C6-C7 -50°; O1-C2-C12-C13 -119°; C15-C16-C17-O18 -58° | 0.093
4: O1-C2-C3-C4 -2°; C2-C3-C4-C5 -104°; C4-C5-C6-C7 -134°; O1-C2-C12-C13 -31°; C15-C16-C17-O18 -61° | 0.102

## OB(O)C/N=C/c1ccc(C(F)(F)F)cc1

1: H17-O1-B2-O3 -180°; O1-B2-O3-H18 1°; O1-B2-C4-N5 12°; B2-C4-N5-C6 128°; N5-C6-C7-C8 176°; hydrogen bond O1-H···N5 2.25 Å | 0.000
2: H17-O1-B2-O3 179°; O1-B2-O3-H18 180°; O1-B2-C4-N5 170°; B2-C4-N5-C6 -126°; N5-C6-C7-C8 -178°; hydrogen bond O3-H···N5 2.24 Å | 0.107
3: H17-O1-B2-O3 2°; O1-B2-O3-H18 1°; O1-B2-C4-N5 -154°; B2-C4-N5-C6 -105°; N5-C6-C7-C8 179° | 0.263
4: H17-O1-B2-O3 -1°; O1-B2-O3-H18 -2°; O1-B2-C4-N5 -25°; B2-C4-N5-C6 104°; N5-C6-C7-C8 180° | 0.264

## C#CC[C@H](CCl)C(=O)O

1: C2-C3-C4-C5 -60°; C3-C4-C5-Cl6 -65°; C3-C4-C7-O8 -3°; C4-C7-O9-H16 -180° | 0.000
2: C2-C3-C4-C5 -63°; C3-C4-C5-Cl6 175°; C3-C4-C7-O8 73°; C4-C7-O9-H16 179° | 0.041
3: C2-C3-C4-C5 60°; C3-C4-C5-Cl6 63°; C3-C4-C7-O8 -46°; C4-C7-O9-H16 180° | 0.055
4: C2-C3-C4-C5 -178°; C3-C4-C5-Cl6 66°; C3-C4-C7-O8 50°; C4-C7-O9-H16 -179° | 0.064
5: C2-C3-C4-C5 -62°; C3-C4-C5-Cl6 179°; C3-C4-C7-O8 -104°; C4-C7-O9-H16 -180° | 0.070

## O=C(N[C@H]1CCC[C@H](C(F)(F)F)N1)N1CCSC[C@@H]2NCC[C@H]21

1: O1-C2-N3-C4 8°; C2-N3-C4-C5 76°; C7-C8-C9-F10 -180°; O1-C2-N14-C15 180°; N3 on C4 equatorial; C9 on C8 axial | 0.000
2: O1-C2-N3-C4 -7°; C2-N3-C4-C5 79°; C7-C8-C9-F10 64°; O1-C2-N14-C15 -161°; N3 on C4 axial; C9 on C8 equatorial | 0.037
3: O1-C2-N3-C4 1°; C2-N3-C4-C5 96°; C7-C8-C9-F10 180°; O1-C2-N14-C15 -148°; N3 on C4 equatorial; C9 on C8 axial | 0.138
4: O1-C2-N3-C4 13°; C2-N3-C4-C5 75°; C7-C8-C9-F10 180°; O1-C2-N14-C15 -12°; N3 on C4 equatorial; C9 on C8 axial | 0.143

## NS(=O)(=O)c1cnnc(NC(=O)[C@H]2CCCC[C@H]3CNCC[C@H]32)n1

1: H25-N1-S2-O3 -130°; N1-S2-C5-C6 -123°; N8-C9-N10-C11 5°; C9-N10-C11-O12 174°; N10-C11-C13-C14 158°; C17 on C18 axial; C13 on C23 equatorial | 0.000
2: H25-N1-S2-O3 -170°; N1-S2-C5-C6 -148°; N8-C9-N10-C11 162°; C9-N10-C11-O12 -2°; N10-C11-C13-C14 162° | 0.121
3: H25-N1-S2-O3 56°; N1-S2-C5-C6 -149°; N8-C9-N10-C11 161°; C9-N10-C11-O12 4°; N10-C11-C13-C14 78° | 0.125
4: H25-N1-S2-O3 133°; N1-S2-C5-C6 -3°; N8-C9-N10-C11 7°; C9-N10-C11-O12 169°; N10-C11-C13-C14 160° | 0.231
5: H25-N1-S2-O3 -4°; N1-S2-C5-C6 4°; N8-C9-N10-C11 3°; C9-N10-C11-O12 -2°; N10-C11-C13-C14 151°; C17 on C18 axial; C13 on C23 equatorial | 0.241

## NS(=O)(=O)c1cnnc(NC(=O)[C@H]2CCCC[C@@H]3CNCC[C@@H]32)n1

1: H25-N1-S2-O3 6°; N1-S2-C5-C6 -125°; N8-C9-N10-C11 -6°; C9-N10-C11-O12 -179°; N10-C11-C13-C14 78°; C17 on C18 axial; C13 on C23 equatorial | 0.000
2: H25-N1-S2-O3 176°; N1-S2-C5-C6 140°; N8-C9-N10-C11 -177°; C9-N10-C11-O12 -168°; N10-C11-C13-C14 106°; hydrogen bond N1-H···N20 1.94 Å | 0.004
3: H25-N1-S2-O3 -120°; N1-S2-C5-C6 -129°; N8-C9-N10-C11 172°; C9-N10-C11-O12 2°; N10-C11-C13-C14 94°; C17 on C18 axial; C13 on C23 equatorial | 0.075
4: H25-N1-S2-O3 48°; N1-S2-C5-C6 -129°; N8-C9-N10-C11 34°; C9-N10-C11-O12 4°; N10-C11-C13-C14 90°; C17 on C18 axial; C13 on C23 equatorial | 0.144
5: H25-N1-S2-O3 4°; N1-S2-C5-C6 -124°; N8-C9-N10-C11 -21°; C9-N10-C11-O12 4°; N10-C11-C13-C14 86°; C17 on C18 axial; C13 on C23 equatorial | 0.180